**Conformers (computed, gas phase, atoms numbered as in the SMILES, hydrogens last, ±0.4 kJ/mol)**

**CC(C)(C)[C@H]1C[C@H]2CC[C@@H]3CCN[C@]321**

| conformer | shape | energy above the lowest (kJ/mol) |
| --- | --- | --- |
| 1 | C1-C2-C5-C6 62° | 0.0 |
| 2 | C1-C2-C5-C6 62° | 0.6 |

**CC(C)(C)[C@H]1C[C@H]2CCCC[C@H]21**

| conformer | shape | energy above the lowest (kJ/mol) |
| --- | --- | --- |
| 1 | C1-C2-C5-C6 66° | 0.0 |
| 2 | C1-C2-C5-C6 -53° | 6.6 |
| 3 | C1-C2-C5-C6 -175° | 16.4 |

**CC(C)(C)[C@H]1C[C@H]2CCCC[C@@H]21**

| conformer | shape | energy above the lowest (kJ/mol) |
| --- | --- | --- |
| 1 | C1-C2-C5-C6 -174°; C6 on C7 equatorial; C5 on C12 equatorial | 0.0 |
| 2 | C1-C2-C5-C6 -54° | 17.1 |

**CC(C)(C)[C@H]1C[C@@H]2CCCC[C@@H]21**

| conformer | shape | energy above the lowest (kJ/mol) |
| --- | --- | --- |
| 1 | C1-C2-C5-C6 -52° | 0.0 |
| 2 | C1-C2-C5-C6 -55° | 4.1 |
| 3 | C1-C2-C5-C6 69° | 7.2 |

**CC(C)(C)[C@H]1C[C@H]2NCC[C@](CO)(C(N)=O)[C@@H]2C1**

| conformer | shape | energy above the lowest (kJ/mol) |
| --- | --- | --- |
| 1 | C1-C2-C5-C6 55°; C10-C11-C12-O13 -54°; C11-C12-O13-H39 68°; C10-C11-C14-N15 93°; C11-C14-N15-H40 -175°; C6 on C7 equatorial; C12 on C11 equatorial; C14 on C11 axial; C18 on C17 equatorial; hydrogen bond N15-H···O13 1.96 Å | 0.0 |
| 2 | C1-C2-C5-C6 56°; C10-C11-C12-O13 180°; C11-C12-O13-H39 -64°; C10-C11-C14-N15 135°; C11-C14-N15-H40 12°; C6 on C7 equatorial; C12 on C11 equatorial; C14 on C11 axial; C18 on C17 equatorial; hydrogen bond N15-H···O13 1.94 Å | 1.3 |
| 3 | C1-C2-C5-C6 -66°; C10-C11-C12-O13 173°; C11-C12-O13-H39 58°; C10-C11-C14-N15 -38°; C11-C14-N15-H40 6°; C6 on C7 equatorial; C12 on C11 equatorial; C14 on C11 axial; C18 on C17 equatorial; hydrogen bond O13-H···O16 1.92 Å | 3.6 |
| 4 | C1-C2-C5-C6 173°; C10-C11-C12-O13 -64°; C11-C12-O13-H39 -73°; C10-C11-C14-N15 -46°; C11-C14-N15-H40 12°; C6 on C7 equatorial; C12 on C11 equatorial; C14 on C11 axial; C18 on C17 equatorial; hydrogen bond O13-H···O16 2.16 Å | 4.9 |
| 5 | C1-C2-C5-C6 173°; C10-C11-C12-O13 63°; C11-C12-O13-H39 -71°; C10-C11-C14-N15 165°; C11-C14-N15-H40 17°; C6 on C7 equatorial; C12 on C11 equatorial; C14 on C11 axial; C18 on C17 equatorial | 17.1 |

**CC(C)(C)[C@H]1C[C@H]2NCC[C@@](CO)(C(N)=O)[C@H]2C1**

| conformer | shape | energy above the lowest (kJ/mol) |
| --- | --- | --- |
| 1 | C1-C2-C5-C6 -179°; C10-C11-C12-O13 -180°; C11-C12-O13-H39 -62°; C10-C11-C14-N15 53°; C11-C14-N15-H40 4°; hydrogen bond O13-H···O16 1.96 Å; hydrogen bond N15-H···N8 1.95 Å | 0.0 |
| 2 | C1-C2-C5-C6 -179°; C10-C11-C12-O13 -172°; C11-C12-O13-H39 79°; C10-C11-C14-N15 -167°; C11-C14-N15-H40 175°; C6 on C7 equatorial; C12 on C11 axial; C14 on C11 equatorial; C18 on C17 axial; hydrogen bond N15-H···O13 2.01 Å | 6.2 |
| 3 | C1-C2-C5-C6 -179°; C10-C11-C12-O13 68°; C11-C12-O13-H39 78°; C10-C11-C14-N15 19°; C11-C14-N15-H40 -15°; C6 on C7 equatorial; C12 on C11 axial; C14 on C11 equatorial; C18 on C17 axial | 8.8 |
| 4 | C1-C2-C5-C6 -59°; C10-C11-C12-O13 56°; C11-C12-O13-H39 159°; C10-C11-C14-N15 1°; C11-C14-N15-H40 -17°; C6 on C7 equatorial; C12 on C11 axial; C14 on C11 equatorial; C18 on C17 axial | 9.6 |
| 5 | C1-C2-C5-C6 -58°; C10-C11-C12-O13 49°; C11-C12-O13-H39 -86°; C10-C11-C14-N15 -47°; C11-C14-N15-H40 -25°; C6 on C7 equatorial; C12 on C11 axial; C14 on C11 equatorial; C18 on C17 axial; hydrogen bond N15-H···O13 2.21 Å | 16.3 |